Isomers of C14H18O2, calculated (isolated molecules, 298.15 K, ±0.011 eV)

isomer	relative enthalpy (eV)
COc1ccc([C@H]2CC[C@H](C(C)=O)C2)cc1	0.023
COc1ccc([C@H]2CC[C@@H](C(C)=O)C2)cc1	0.000